Isomers of C15H23ClFNO2 (computed, gas phase, 298.15 K, ±0.013 eV)

| isomer | enthalpy above the lowest of these (eV) |
| --- | --- |
| CC(=O)[C@@H]1[C@@H](CC(=O)[C@@H]2CC[C@@H](F)CN2)CCC[C@@H]1Cl | 0.370 |
| CC(=O)[C@@H]1[C@@H](CC(=O)[C@@H]2CC[C@@H](F)CN2)CCC[C@H]1Cl | 0.141 |
| CC(=O)[C@@H]1[C@@H](CC(=O)[C@H]2CC[C@@H](F)CN2)CCC[C@H]1Cl | 0.074 |
| CC(=O)[C@@H]1[C@@H](CC(=O)[C@@H]2CC[C@H](F)CN2)CCC[C@H]1Cl | 0.000 |